## Computed isomers (gas phase, 298.15 K, ±0.2 kcal/mol)

### C6H11NO3S

isomer: enthalpy above the lowest of these (kcal/mol)
NS(=O)(=O)[C@H]1C[C@@H]2OCC[C@@H]12: 29.7
NS(=O)(=O)[C@H]1C[C@H]2OCC[C@@H]21: 27.6
NS(=O)(=O)[C@H]1C[C@H]2OCC[C@H]21: 0.8
NS(=O)(=O)[C@H]1C[C@@H]2OCC[C@H]12: 0.0

### C9H17N3O3S3

CCN[C@H]1[C@@H]2S[C@](N)(OC)S[C@H]2SC[C@H]1[N+](=O)[O-]: 3.8
CCN[C@H]1[C@H]2S[C@](N)(OC)S[C@@H]2SC[C@@H]1[N+](=O)[O-]: 0.8
CCN[C@H]1[C@H]2S[C@](N)(OC)S[C@H]2SC[C@H]1[N+](=O)[O-]: 0.4
CCN[C@H]1[C@H]2S[C@@](N)(OC)S[C@H]2SC[C@@H]1[N+](=O)[O-]: 0.0